**Tautomeric equilibria, computed (isolated molecules, 298.15 K, ±0.009 to 0.02 eV)**

tautomer A	tautomer B	ΔH (A to B) (eV)	ΔG (A to B) (eV)	B at equilibrium (%)
CC(=O)CCl	CC(O)=CCl	0.262	0.296	<1
CC(=O)CCl	C=C(O)CCl	0.454	0.487	<1
CC(=O)CF	CC(O)=CF	0.395	0.429	<1
CC(=O)CF	C=C(O)CF	0.496	0.530	<1
CC(=O)CN	C=C(O)CN	0.453	0.526	<1
CC(=O)CN	CC(O)=CN	0.268	0.328	<1
CC(=O)CN	CC(O)C=N	0.328	0.395	<1
CC(=O)Cc1ccc(C#N)cc1	CC(O)=Cc1ccc(C#N)cc1	0.293	0.322	<1
CC(=O)Cc1ccc(C#N)cc1	C=C(O)Cc1ccc(C#N)cc1	0.469	0.494	<1
acetyl chloride, CC(=O)Cl	C=C(O)Cl	0.886	0.886	<1
CC(=O)F	C=C(O)F	1.073	1.068	<1